Electron affinities of radicals (calculated, isolated molecules, 298.15 K, machine-learned potential, ±0.5 kcal/mol):

radical: anion, electron affinity (kcal/mol)
CC(=O)Oc1cccnc1C[NH]: CC(=O)Oc1cccnc1C[NH-], 32.0
CC(=O)Oc1cccnc1C[O]: CC(=O)Oc1cccnc1C[O-], 55.6
[CH2]C(=O)Oc1cccnc1CN: [CH2-]C(=O)Oc1cccnc1CN, 56.2
[CH2]C(=O)Oc1cccnc1CO: [CH2-]C(=O)Oc1cccnc1CO, 58.8
[CH2]C(=O)Oc1cccnc1C(F)(F)F: [CH2-]C(=O)Oc1cccnc1C(F)(F)F, 60.1